Calculated vibrations (gas phase, harmonic):

Cc1nc(N(C)C)nc(N)c1CO, C8H14N4O:

Frequencies (harmonic, cm-1): 62, 65, 96, 105, 111, 117, 147, 190, 220, 236, 250, 293, 318, 352, 363, 417, 451, 524, 544, 573, 580, 601, 613, 627, 742, 774, 818, 916, 943, 992, 1019, 1037, 1058, 1087, 1111, 1132, 1146, 1172, 1217, 1226, 1284, 1308, 1317, 1360, 1399, 1416, 1441, 1448, 1453, 1468, 1491, 1491, 1494, 1499, 1513, 1516, 1522, 1578, 1604, 1642, 1659, 3004, 3008, 3044, 3055, 3099, 3100, 3103, 3109, 3156, 3168, 3175, 3564, 3691, 3826
Zero-point energy: 600 kJ/mol
Entropy at 298.15 K (vibrations below 60 cm^-1 counted as 60): 491.0 J/(mol K)
Rotational constants (GHz): 1.428, 0.546, 0.409

Cc1nc(N(C)c2ccccc2)ncc1C(=O)O, C13H13N3O2:

Frequencies (harmonic, cm-1): 31, 38, 49, 69, 84, 110, 144, 175, 187, 224, 232, 251, 285, 335, 353, 381, 414, 431, 458, 481, 532, 580, 585, 603, 624, 638, 650, 705, 717, 755, 777, 781, 823, 845, 862, 924, 961, 982, 1002, 1005, 1019, 1026, 1049, 1062, 1082, 1100, 1140, 1154, 1171, 1179, 1196, 1219, 1264, 1275, 1305, 1322, 1354, 1382, 1402, 1412, 1446, 1454, 1483, 1485, 1491, 1492, 1512, 1537, 1550, 1576, 1635, 1636, 1656, 1788, 3045, 3060, 3126, 3131, 3163, 3165, 3183, 3189, 3198, 3199, 3209, 3220, 3782
Zero-point energy: 644 kJ/mol
Entropy at 298.15 K (vibrations below 60 cm^-1 counted as 60): 535.2 J/(mol K)
Rotational constants (GHz): 1.012, 0.224, 0.191

Cc1nc(N)c(NS(=O)(=O)c2nccc3c2CCC3)nc1F, C13H14FN5O2S:

Frequencies (harmonic, cm-1): 11, 22, 39, 60, 67, 98, 138, 146, 151, 183, 205, 227, 249, 258, 271, 281, 312, 337, 356, 370, 420, 435, 446, 474, 494, 506, 523, 548, 560, 569, 584, 607, 615, 622, 653, 692, 707, 730, 753, 776, 791, 833, 848, 859, 869, 890, 925, 935, 954, 987, 1013, 1025, 1062, 1062, 1086, 1125, 1159, 1166, 1182, 1200, 1201, 1230, 1247, 1248, 1274, 1282, 1284, 1321, 1344, 1352, 1353, 1402, 1410, 1436, 1444, 1468, 1476, 1482, 1484, 1490, 1491, 1508, 1510, 1603, 1609, 1636, 1645, 1666, 3037, 3046, 3051, 3061, 3105, 3117, 3123, 3140, 3162, 3184, 3201, 3521, 3564, 3678
Zero-point energy: 720 kJ/mol
Entropy at 298.15 K (vibrations below 60 cm^-1 counted as 60): 593.6 J/(mol K)
Rotational constants (GHz): 0.363, 0.217, 0.186

Cc1nc(N)cc2cc(/N=C\c3ccccc3S(N)(=O)=O)ccc12, C17H16N4O2S:

Frequencies (harmonic, cm-1): 20, 28, 30, 49, 86, 92, 110, 120, 150, 152, 199, 208, 224, 242, 280, 285, 289, 305, 307, 350, 365, 372, 416, 427, 437, 461, 472, 478, 515, 521, 549, 559, 569, 576, 586, 599, 632, 658, 681, 689, 706, 713, 726, 767, 777, 789, 796, 830, 840, 873, 892, 903, 913, 954, 964, 973, 976, 986, 1012, 1043, 1057, 1060, 1075, 1087, 1097, 1123, 1152, 1164, 1176, 1180, 1200, 1218, 1228, 1249, 1299, 1309, 1318, 1359, 1395, 1401, 1406, 1408, 1441, 1454, 1474, 1479, 1495, 1502, 1505, 1537, 1591, 1614, 1618, 1630, 1639, 1651, 1670, 1690, 3041, 3104, 3133, 3157, 3176, 3181, 3188, 3189, 3199, 3205, 3210, 3222, 3524, 3576, 3638, 3692
Zero-point energy: 813 kJ/mol
Entropy at 298.15 K (vibrations below 60 cm^-1 counted as 60): 622.7 J/(mol K)
Rotational constants (GHz): 0.400, 0.134, 0.125

Cc1nc(N)ccc1NS(=O)(=O)[C@@H]1CCCO1, C10H15N3O3S:

Frequencies (harmonic, cm-1): 24, 45, 64, 77, 103, 125, 158, 167, 219, 226, 254, 259, 296, 304, 335, 364, 376, 407, 458, 486, 520, 527, 553, 559, 583, 598, 631, 653, 701, 738, 760, 769, 827, 838, 873, 907, 915, 944, 958, 964, 967, 984, 1016, 1054, 1064, 1114, 1121, 1123, 1132, 1192, 1200, 1217, 1226, 1263, 1285, 1303, 1305, 1318, 1343, 1352, 1363, 1367, 1395, 1411, 1430, 1469, 1493, 1501, 1505, 1507, 1521, 1529, 1635, 1638, 1662, 3027, 3057, 3073, 3084, 3087, 3098, 3129, 3139, 3148, 3157, 3195, 3225, 3579, 3580, 3696
Zero-point energy: 681 kJ/mol
Entropy at 298.15 K (vibrations below 60 cm^-1 counted as 60): 533.3 J/(mol K)
Rotational constants (GHz): 0.835, 0.270, 0.246

Cc1nc(N)ncc1B(O)O, C5H8BN3O2:

Frequencies (harmonic, cm-1): 43, 82, 136, 176, 204, 238, 307, 328, 336, 370, 401, 451, 501, 532, 534, 549, 580, 629, 694, 708, 775, 825, 954, 974, 1004, 1009, 1025, 1064, 1099, 1130, 1242, 1269, 1350, 1381, 1397, 1413, 1455, 1484, 1491, 1505, 1588, 1628, 1646, 3059, 3128, 3161, 3181, 3617, 3752, 3874, 3888
Zero-point energy: 384 kJ/mol
Entropy at 298.15 K (vibrations below 60 cm^-1 counted as 60): 420.6 J/(mol K)
Rotational constants (GHz): 2.201, 0.775, 0.575